## Calculated electron affinities of radicals (isolated molecules, 298.15 K, ±1.9 kJ/mol)

radical             anion                electron affinity (kJ/mol)
N#C[C]1CCC(S)C1     N#C[C-]1CCC(S)C1     134.8
N#CC1CCC([S])C1     N#CC1CCC([S-])C1     252.7
[NH]CC(N)C(=O)O     [NH-]CC(N)C(=O)O     156.2
NC[C](N)C(=O)O      NC[C-](N)C(=O)O      109.4
[C]#CC=CC(=O)O      [C-]#CC=CC(=O)O      394.5
C#CC=CC([O])=O      C#CC=CC(=O)[O-]      357.4
C[CH]C(=O)OO        C[CH-]C(=O)OO        193.6
CCC(=O)O[O]         CCC(=O)O[O-]         230.9
CCC(C)CCC[NH]       CCC(C)CCC[NH-]       74.3
N#C[CH]OC(=O)CC=O   N#C[CH-]OC(=O)CC=O   204.8
N#CCOC(=O)[CH]C=O   N#CCOC(=O)[CH-]C=O   325.5
C=C[C](C=O)C(N)=O   C=C[C-](C=O)C(N)=O   257.1
C=CC(C=O)C([NH])=O  C=CC(C=O)C([NH-])=O  328.2
[O]CC#CCCl          [O-]CC#CCCl          221.8